## Bond dissociation enthalpies (computed, isolated molecules, 298.15 K, machine-learned potential, ±0.6 kcal/mol)

### CC(=O)c1ccc2nc([N+](=O)[O-])[nH]c2c1

bond: radicals formed; bond dissociation enthalpy (kcal/mol)
- C-N: CC(=O)c1ccc2n[c][nH]c2c1 + O=[N+][O-]; 70.9
- C-C: methyl radical ([CH3]) + O=[C]c1ccc2nc([N+](=O)[O-])[nH]c2c1; 85.5
- C-H: [CH2]C(=O)c1ccc2nc([N+](=O)[O-])[nH]c2c1 + hydrogen atom ([H]); 96.7
- C-C: acetyl radical (C[C]=O) + O=[N+]([O-])c1nc2cc[c]cc2[nH]1; 98.3
- N-H: CC(=O)c1ccc2c(c1)[N]C([N+](=O)[O-])=N2 + hydrogen atom ([H]); 104.0
- C-H: CC(=O)c1[c]cc2nc([N+](=O)[O-])[nH]c2c1 + hydrogen atom ([H]); 112.5
- C-H: CC(=O)c1[c]c2[nH]c([N+](=O)[O-])nc2cc1 + hydrogen atom ([H]); 113.8
- C-H: CC(=O)c1c[c]c2nc([N+](=O)[O-])[nH]c2c1 + hydrogen atom ([H]); 115.5

### CC(=O)c1ccc2nc[nH]c2c1

- C-C: methyl radical ([CH3]) + O=[C]c1ccc2nc[nH]c2c1; 84.9
- C-H: [CH2]C(=O)c1ccc2nc[nH]c2c1 + hydrogen atom ([H]); 96.8
- C-C: acetyl radical (C[C]=O) + [c]1ccc2nc[nH]c2c1; 99.2
- N-H: CC(=O)c1ccc2c(c1)[N]C=N2 + hydrogen atom ([H]); 101.2
- C-H: CC(=O)c1[c]cc2nc[nH]c2c1 + hydrogen atom ([H]); 112.2
- C-H: CC(=O)c1[c]c2[nH]cnc2cc1 + hydrogen atom ([H]); 113.1
- C-H: CC(=O)c1c[c]c2nc[nH]c2c1 + hydrogen atom ([H]); 114.8
- C-H: CC(=O)c1ccc2n[c][nH]c2c1 + hydrogen atom ([H]); 115.9

### CC(=O)c1nc2ccc(C#N)cc2[nH]1

- C-C: methyl radical ([CH3]) + N#Cc1ccc2nc([C]=O)[nH]c2c1; 91.8
- C-H: [CH2]C(=O)c1nc2ccc(C#N)cc2[nH]1 + hydrogen atom ([H]); 95.3
- C-C: acetyl radical (C[C]=O) + N#Cc1ccc2n[c][nH]c2c1; 104.8
- N-H: CC(=O)C1=Nc2ccc(C#N)cc2[N]1 + hydrogen atom ([H]); 108.5
- C-H: CC(=O)c1nc2c[c]c(C#N)cc2[nH]1 + hydrogen atom ([H]); 115.0
- C-H: CC(=O)c1nc2[c]cc(C#N)cc2[nH]1 + hydrogen atom ([H]); 115.4
- C-H: CC(=O)c1nc2ccc(C#N)[c]c2[nH]1 + hydrogen atom ([H]); 115.6
- C-C: CC(=O)c1nc2cc[c]cc2[nH]1 + [C]#N; 133.9

### CC(=O)c1nc2ccc(C(N)=O)cc2[nH]1

- C-C: methyl radical ([CH3]) + NC(=O)c1ccc2nc([C]=O)[nH]c2c1; 91.3
- C-H: [CH2]C(=O)c1nc2ccc(C(N)=O)cc2[nH]1 + hydrogen atom ([H]); 95.4
- C-N: CC(=O)c1nc2ccc([C]=O)cc2[nH]1 + amino radical ([NH2]); 98.0
- C-C: CC(=O)c1nc2cc[c]cc2[nH]1 + N[C]=O; 101.3
- C-C: acetyl radical (C[C]=O) + NC(=O)c1ccc2n[c][nH]c2c1; 104.7
- N-H: CC(=O)C1=Nc2ccc(C(N)=O)cc2[N]1 + hydrogen atom ([H]); 106.6
- N-H: CC(=O)c1nc2ccc(C([NH])=O)cc2[nH]1 + hydrogen atom ([H]); 110.3
- C-H: CC(=O)c1nc2c[c]c(C(N)=O)cc2[nH]1 + hydrogen atom ([H]); 111.2
- C-H: CC(=O)c1nc2ccc(C(N)=O)[c]c2[nH]1 + hydrogen atom ([H]); 112.7
- C-H: CC(=O)c1nc2[c]cc(C(N)=O)cc2[nH]1 + hydrogen atom ([H]); 114.9

### CC(=O)c1nc2ccc(C)cc2[nH]1

- C-H: [CH2]c1ccc2nc(C(C)=O)[nH]c2c1 + hydrogen atom ([H]); 88.7
- C-C: methyl radical ([CH3]) + Cc1ccc2nc([C]=O)[nH]c2c1; 90.8
- C-H: [CH2]C(=O)c1nc2ccc(C)cc2[nH]1 + hydrogen atom ([H]); 95.3
- C-C: CC(=O)c1nc2cc[c]cc2[nH]1 + methyl radical ([CH3]); 103.5
- N-H: CC(=O)C1=Nc2ccc(C)cc2[N]1 + hydrogen atom ([H]); 104.2
- C-C: acetyl radical (C[C]=O) + Cc1ccc2n[c][nH]c2c1; 105.1
- C-H: CC(=O)c1nc2c[c]c(C)cc2[nH]1 + hydrogen atom ([H]); 112.8
- C-H: CC(=O)c1nc2ccc(C)[c]c2[nH]1 + hydrogen atom ([H]); 113.7
- C-H: CC(=O)c1nc2[c]cc(C)cc2[nH]1 + hydrogen atom ([H]); 114.4

### CC(=O)c1nc2ccc(C3CC3)cc2[nH]1

- C-C: methyl radical ([CH3]) + O=[C]c1nc2ccc(C3CC3)cc2[nH]1; 90.9
- C-H: [CH2]C(=O)c1nc2ccc(C3CC3)cc2[nH]1 + hydrogen atom ([H]); 95.4
- C-H: CC(=O)c1nc2ccc([C]3CC3)cc2[nH]1 + hydrogen atom ([H]); 96.6
- C-C: acetyl radical (C[C]=O) + [c]1nc2ccc(C3CC3)cc2[nH]1; 105.4
- N-H: CC(=O)C1=Nc2ccc(C3CC3)cc2[N]1 + hydrogen atom ([H]); 105.4
- C-H: CC(=O)c1nc2ccc(C3[CH]C3)cc2[nH]1 + hydrogen atom ([H]); 108.1
- C-H: CC(=O)c1nc2c[c]c(C3CC3)cc2[nH]1 + hydrogen atom ([H]); 112.5
- C-C: CC(=O)c1nc2cc[c]cc2[nH]1 + [CH]1CC1; 113.0
- C-H: CC(=O)c1nc2ccc(C3CC3)[c]c2[nH]1 + hydrogen atom ([H]); 113.7
- C-H: CC(=O)c1nc2[c]cc(C3CC3)cc2[nH]1 + hydrogen atom ([H]); 114.5

### CC(=O)c1nc2ccc(C=O)cc2[nH]1

- C-H: CC(=O)c1nc2ccc([C]=O)cc2[nH]1 + hydrogen atom ([H]); 91.0
- C-C: methyl radical ([CH3]) + O=[C]c1nc2ccc(C=O)cc2[nH]1; 91.6
- C-H: [CH2]C(=O)c1nc2ccc(C=O)cc2[nH]1 + hydrogen atom ([H]); 95.5
- C-C: CC(=O)c1nc2cc[c]cc2[nH]1 + formyl radical ([CH]=O); 99.9
- C-C: acetyl radical (C[C]=O) + O=Cc1ccc2n[c][nH]c2c1; 104.5
- N-H: CC(=O)C1=Nc2ccc(C=O)cc2[N]1 + hydrogen atom ([H]); 107.1
- C-H: CC(=O)c1nc2c[c]c(C=O)cc2[nH]1 + hydrogen atom ([H]); 113.9
- C-H: CC(=O)c1nc2ccc(C=O)[c]c2[nH]1 + hydrogen atom ([H]); 114.7
- C-H: CC(=O)c1nc2[c]cc(C=O)cc2[nH]1 + hydrogen atom ([H]); 115.1

### CC(=O)c1nc2ccc(CN)cc2[nH]1

- C-N: [CH2]c1ccc2nc(C(C)=O)[nH]c2c1 + amino radical ([NH2]); 72.6
- C-H: CC(=O)c1nc2ccc([CH]N)cc2[nH]1 + hydrogen atom ([H]); 79.2
- C-C: methyl radical ([CH3]) + NCc1ccc2nc([C]=O)[nH]c2c1; 90.9
- C-H: [CH2]C(=O)c1nc2ccc(CN)cc2[nH]1 + hydrogen atom ([H]); 95.7
- C-C: CC(=O)c1nc2cc[c]cc2[nH]1 + [CH2]N; 95.9
- N-H: CC(=O)c1nc2ccc(C[NH])cc2[nH]1 + hydrogen atom ([H]); 99.8
- N-H: CC(=O)C1=Nc2ccc(CN)cc2[N]1 + hydrogen atom ([H]); 104.7
- C-C: acetyl radical (C[C]=O) + NCc1ccc2n[c][nH]c2c1; 105.1
- C-H: CC(=O)c1nc2c[c]c(CN)cc2[nH]1 + hydrogen atom ([H]); 113.0
- C-H: CC(=O)c1nc2ccc(CN)[c]c2[nH]1 + hydrogen atom ([H]); 114.1
- C-H: CC(=O)c1nc2[c]cc(CN)cc2[nH]1 + hydrogen atom ([H]); 114.6